Conformers, computed (gas phase, atoms numbered as in the SMILES, hydrogens last, from a machine-learned potential, ±0.4 kJ/mol):

CC(C)(C)[C@H]1[C@H](NO)CC[C@@]1(C)/C(O)=N\O

conformer: shape, energy above the lowest (kJ/mol)
1: C1-C2-C5-C6 58°; C5-C6-N7-O8 168°; C6-N7-O8-H29 125°; C10-C11-C13-O14 -167°; C11-C13-O14-H37 -179°, 0.0
2: C1-C2-C5-C6 -58°; C5-C6-N7-O8 76°; C6-N7-O8-H29 -126°; C10-C11-C13-O14 6°; C11-C13-O14-H37 -178°, 0.1
3: C1-C2-C5-C6 73°; C5-C6-N7-O8 -170°; C6-N7-O8-H29 -127°; C10-C11-C13-O14 -125°; C11-C13-O14-H37 177°, 2.8
4: C1-C2-C5-C6 59°; C5-C6-N7-O8 76°; C6-N7-O8-H29 -127°; C10-C11-C13-O14 -169°; C11-C13-O14-H37 -179°, 3.4
5: C1-C2-C5-C6 177°; C5-C6-N7-O8 57°; C6-N7-O8-H29 124°; C10-C11-C13-O14 10°; C11-C13-O14-H37 -178°, 3.8

CC[C@H]1CCNS1

1: C1-C2-C3-C4 -178°, 0.0
2: C1-C2-C3-C4 178°, 0.6
3: C1-C2-C3-C4 75°, 2.1
4: C1-C2-C3-C4 64°, 2.1
5: C1-C2-C3-C4 -51°, 4.4

C#CCC(=O)O[C@H](C=C)C=O

1: C2-C3-C4-O5 8°; C3-C4-O6-C7 -173°; C4-O6-C7-C8 -170°; O6-C7-C8-C9 134°; O6-C7-C10-O11 7°, 0.0
2: C2-C3-C4-O5 131°; C3-C4-O6-C7 -173°; C4-O6-C7-C8 -170°; O6-C7-C8-C9 138°; O6-C7-C10-O11 7°, 0.3
3: C2-C3-C4-O5 140°; C3-C4-O6-C7 -173°; C4-O6-C7-C8 -164°; O6-C7-C8-C9 -1°; O6-C7-C10-O11 -1°, 0.7
4: C2-C3-C4-O5 -133°; C3-C4-O6-C7 179°; C4-O6-C7-C8 -97°; O6-C7-C8-C9 4°; O6-C7-C10-O11 177°, 4.7
5: C2-C3-C4-O5 -123°; C3-C4-O6-C7 179°; C4-O6-C7-C8 -176°; O6-C7-C8-C9 134°; O6-C7-C10-O11 -165°, 4.7

CCCOCOCC(F)(F)F

1: C1-C2-C3-O4 65°; C2-C3-O4-C5 -172°; C3-O4-C5-O6 -67°; O4-C5-O6-C7 -67°; C5-O6-C7-C8 -97°, 0.0
2: C1-C2-C3-O4 -61°; C2-C3-O4-C5 180°; C3-O4-C5-O6 69°; O4-C5-O6-C7 64°; C5-O6-C7-C8 -178°, 0.0
3: C1-C2-C3-O4 173°; C2-C3-O4-C5 90°; C3-O4-C5-O6 -71°; O4-C5-O6-C7 -66°; C5-O6-C7-C8 -98°, 4.4
4: C1-C2-C3-O4 177°; C2-C3-O4-C5 87°; C3-O4-C5-O6 73°; O4-C5-O6-C7 64°; C5-O6-C7-C8 180°, 4.4
5: C1-C2-C3-O4 -56°; C2-C3-O4-C5 -74°; C3-O4-C5-O6 -66°; O4-C5-O6-C7 -64°; C5-O6-C7-C8 175°, 4.5

C[C@]1(Cl)CCO[C@H]1OC(=O)c1nnoc1/C=C/[C@@H]1CCCO1

1: O6-C7-O8-C9 -133°; C7-O8-C9-O10 4°; O8-C9-C11-N12 -174°; O14-C15-C16-C17 1°; C16-C17-C18-C19 118°, 0.0
2: O6-C7-O8-C9 -131°; C7-O8-C9-O10 1°; O8-C9-C11-N12 0°; O14-C15-C16-C17 -1°; C16-C17-C18-C19 115°, 0.8
3: O6-C7-O8-C9 -136°; C7-O8-C9-O10 2°; O8-C9-C11-N12 1°; O14-C15-C16-C17 1°; C16-C17-C18-C19 -113°, 1.6
4: O6-C7-O8-C9 -136°; C7-O8-C9-O10 1°; O8-C9-C11-N12 0°; O14-C15-C16-C17 0°; C16-C17-C18-C19 -21°, 5.9
5: O6-C7-O8-C9 -138°; C7-O8-C9-O10 2°; O8-C9-C11-N12 0°; O14-C15-C16-C17 2°; C16-C17-C18-C19 -20°, 6.0

C[C@]1(Cl)CCO[C@H]1OC(=O)c1nnoc1/C=C\[C@H]1CCCO1

1: O6-C7-O8-C9 -138°; C7-O8-C9-O10 3°; O8-C9-C11-N12 0°; O14-C15-C16-C17 -6°; C16-C17-C18-C19 87°, 0.0
2: O6-C7-O8-C9 -136°; C7-O8-C9-O10 4°; O8-C9-C11-N12 2°; O14-C15-C16-C17 -2°; C16-C17-C18-C19 80°, 0.0
3: O6-C7-O8-C9 -98°; C7-O8-C9-O10 -3°; O8-C9-C11-N12 -2°; O14-C15-C16-C17 1°; C16-C17-C18-C19 74°, 1.8
4: O6-C7-O8-C9 -83°; C7-O8-C9-O10 -1°; O8-C9-C11-N12 -169°; O14-C15-C16-C17 -5°; C16-C17-C18-C19 87°, 5.7
5: O6-C7-O8-C9 -135°; C7-O8-C9-O10 -3°; O8-C9-C11-N12 -12°; O14-C15-C16-C17 136°; C16-C17-C18-C19 -141°, 8.9